# Reaction enthalpies from bond strengths, calculated (gas phase, 298.15 K, bond dissociation enthalpies in kJ/mol, ±2 kJ/mol)

Cc1nccc(S)n1 + S → Sc1ccnc(S)n1 + C; broken C-C in Cc1nccc(S)n1 430.4, S-H in S 380.5; formed C-S in Sc1ccnc(S)n1 365.5, C-H in C 438.0; ΔH 810.9 - 803.5 = 7.4 kJ/mol

Clc1ccc(-c2ncccn2)cc1 + CCl → C + Clc1ccc(-c2ncccn2)c(Cl)c1; broken H-C in Clc1ccc(-c2ncccn2)cc1 477.6, C-Cl in CCl 349.7; formed H-C in C 438.0, C-Cl in Clc1ccc(-c2ncccn2)c(Cl)c1 386.3; ΔH 827.3 - 824.3 = 3.0 kJ/mol

Clc1nccc(-c2ccccc2)n1 + N → Nc1nccc(-c2ccccc2)n1 + Cl; broken C-Cl in Clc1nccc(-c2ccccc2)n1 390.3, N-H in N 448.6; formed C-N in Nc1nccc(-c2ccccc2)n1 464.1, Cl-H in Cl 431.1; ΔH 838.9 - 895.2 = -56.3 kJ/mol